A distorted molecule, calculated positions (Å) and forces (meV/Å, ±9). Atoms in the order of the SMILES, hydrogens last

## C[S@](=O)[C@@H](F)CC1CC1

Energy above the relaxed shape: 324 meV

atom x y z Fx Fy Fz
C1 -1.228 -2.953 -0.409 576 894 -813
S2 -0.388 -1.559 0.349 -1040 301 1843
O3 -1.281 -1.085 1.506 1229 -515 -1764
C4 -0.586 -0.385 -1.055 -1477 411 1708
F5 -1.871 -0.479 -1.541 -234 97 -130
C6 -0.342 1.014 -0.539 -339 569 -1096
C7 1.080 1.259 -0.139 -1933 631 1841
C8 1.431 0.991 1.291 28 -168 642
C9 1.354 2.417 0.807 -2095 -1282 122
H10 -0.687 -3.161 -1.331 44 -246 14
H11 -2.228 -2.670 -0.654 -644 171 9
H12 -1.196 -3.771 0.264 113 -643 592
H13 0.051 -0.700 -1.819 1318 -458 -1213
H14 -1.047 1.222 0.260 55 -197 374
H15 -0.644 1.708 -1.345 200 -306 89
H16 1.779 1.087 -0.877 1503 -419 -1291
H17 2.412 0.595 1.468 287 -52 138
H18 0.669 0.601 1.995 435 408 -783
H19 0.498 3.011 1.124 215 -188 -113
H20 2.224 2.943 0.648 1759 993 -171